Calculated enthalpies of homolysis (gas phase, 298.15 K, ±2 kJ/mol)

**CC(C)(C)CC(=O)c1cccc(C(=O)O)c1**

bond	radicals formed	enthalpy of homolysis (kJ/mol)
C-C	C[C](C)C + [CH2]C(=O)c1cccc(C(=O)O)c1	337.4
C-C	[CH2]C(C)(C)C + O=[C]c1cccc(C(=O)O)c1	353.7
C-C	[CH3] + C[C](C)CC(=O)c1cccc(C(=O)O)c1	359.9
C-H	CC(C)(C)[CH]C(=O)c1cccc(C(=O)O)c1 + [H]	385.7
C-C	CC(C)(C)C[C]=O + O=C(O)c1c[c]ccc1	405.5
C-H	[CH2]C(C)(C)CC(=O)c1cccc(C(=O)O)c1 + [H]	428.1
C-C	CC(C)(C)CC(=O)c1c[c]ccc1 + O=[C]O	446.9
O-H	CC(C)(C)CC(=O)c1cccc(C([O])=O)c1 + [H]	459.6
C-O	CC(C)(C)CC(=O)c1cccc([C]=O)c1 + [OH]	459.6
C-H	CC(C)(C)CC(=O)c1[c]ccc(C(=O)O)c1 + [H]	469.0
C-H	CC(C)(C)CC(=O)c1[c]c(C(=O)O)ccc1 + [H]	471.6
C-H	CC(C)(C)CC(=O)c1c[c]cc(C(=O)O)c1 + [H]	472.9
C-H	CC(C)(C)CC(=O)c1cc[c]c(C(=O)O)c1 + [H]	477.0

**C1Cc2[nH]nnc21**

bond	radicals formed	enthalpy of homolysis (kJ/mol)
C-H	[CH]1Cc2nn[nH]c21 + [H]	392.2
C-H	[CH]1Cc2[nH]nnc21 + [H]	405.5
N-H	C1CC2=C1[N]N=N2 + [H]	426.8

**C#Cc1cc(C=C)ccn1**

bond	radicals formed	enthalpy of homolysis (kJ/mol)
C-H	C#Cc1cc([C]=C)ccn1 + [H]	434.8
C-H	C#Cc1cc(C=C)c[c]n1 + [H]	449.7
C-H	[CH]=Cc1ccnc(C#C)c1 + [H]	465.4
C-H	C#Cc1cc(C=C)[c]cn1 + [H]	473.5
C-H	C#Cc1[c]c(C=C)ccn1 + [H]	474.6
C-C	C#Cc1c[c]ccn1 + [CH]=C	484.6
C-H	[C]#Cc1cc(C=C)ccn1 + [H]	554.2
C-C	[C]#C + C=Cc1c[c]ncc1	557.2

**C1NC2SCCC2CO1**

bond	radicals formed	enthalpy of homolysis (kJ/mol)
C-H	C1N[C]2SCCC2CO1 + [H]	379.8
C-H	[CH]1CC2COCNC2S1 + [H]	380.9
C-H	[CH]1NC2SCCC2CO1 + [H]	392.7
C-H	[CH]1OCNC2SCCC12 + [H]	398.4
N-H	C1[N]C2SCCC2CO1 + [H]	409.8
C-H	[CH]1CSC2NCOCC12 + [H]	412.0
C-H	C1NC2SCC[C]2CO1 + [H]	412.3